Calculated positions (Å), relaxed positions (Å), forces (kJ/mol/Å, ±0.9) and work on the way back, half of force times distance (kJ/mol), distorted molecules. Atoms in the order of the SMILES, hydrogens last

**COC(=O)CN(C=O)CCCl**

21
positions, relaxed positions, forces, work
C -1.150 2.621 1.996 -1.137 2.673 2.004 87.8 341.0 65.9 9.7
O -1.329 1.305 1.676 -1.354 1.297 1.665 -62.5 -153.7 -45.5 1.6
C -0.462 0.814 0.800 -0.463 0.789 0.812 16.3 -66.4 -9.8 0.8
O 0.440 1.429 0.311 0.451 1.404 0.330 26.4 28.2 -19.2 -0.4
C -0.783 -0.635 0.496 -0.791 -0.662 0.512 16.0 -123.0 153.2 2.8
N 0.342 -1.363 -0.094 0.308 -1.361 -0.098 -205.3 110.4 -5.7 3.6
C 1.375 -1.657 0.667 1.362 -1.673 0.703 -90.1 101.2 544.8 9.6
O 1.404 -1.438 1.927 1.399 -1.435 1.892 -3.7 -35.5 -338.4 5.9
C 0.342 -1.565 -1.504 0.371 -1.546 -1.531 112.6 99.2 -50.1 3.3
C 0.678 -0.290 -2.260 0.716 -0.266 -2.274 73.1 129.2 -8.9 3.0
Cl 0.752 -0.624 -4.032 0.738 -0.604 -4.025 -15.4 0.3 41.8 0.3
H -0.130 2.782 2.466 -0.160 2.792 2.465 -121.5 -14.4 -44.2 1.8
H -1.212 3.338 1.114 -1.193 3.294 1.114 8.7 -110.5 80.8 2.5
H -1.955 2.913 2.697 -1.926 2.927 2.702 55.9 -31.8 -29.8 0.5
H -1.626 -0.690 -0.179 -1.653 -0.690 -0.155 -17.2 4.6 -20.5 0.0
H -1.088 -1.152 1.472 -1.065 -1.146 1.448 46.8 76.4 -129.7 2.3
H 2.130 -2.167 0.195 2.174 -2.182 0.165 197.8 -113.3 -119.2 7.0
H 1.109 -2.271 -1.735 1.127 -2.301 -1.744 38.7 -64.7 -20.2 1.4
H -0.584 -1.927 -1.862 -0.583 -1.933 -1.890 -106.0 -55.8 -15.5 0.3
H 1.685 0.119 -1.985 1.695 0.106 -1.991 -91.9 -51.9 -13.2 -0.1
H -0.042 0.540 -2.097 -0.016 0.517 -2.103 33.6 -69.7 -16.7 1.3

Sum of the work: 57.2 kJ/mol. Energy above the relaxed shape: 57.6 kJ/mol

**CO[C@H](Cc1ccc(C#N)cc1)N=O**

24
positions, relaxed positions, forces, work
C -1.571 2.405 -1.454 -1.497 2.453 -1.452 348.7 675.3 577.8 29.7
O -1.049 2.003 -0.004 -0.919 2.031 -0.224 250.8 30.9 -490.6 70.7
C 0.636 1.938 -0.249 0.456 1.952 -0.251 -821.3 337.4 -175.6 76.5
C 0.989 1.107 0.738 0.937 1.085 0.904 -402.4 -142.5 976.0 93.0
C 0.560 -0.352 0.821 0.574 -0.359 0.704 292.2 135.6 -293.8 18.8
C 1.617 -1.201 0.350 1.507 -1.254 0.184 -35.8 -451.2 -183.3 29.1
C 1.229 -2.615 0.048 1.175 -2.583 -0.038 -97.3 91.1 40.2 2.4
C -0.183 -3.048 0.340 -0.112 -3.030 0.265 639.2 -395.2 -341.5 31.9
C -0.444 -4.489 -0.061 -0.465 -4.401 0.038 -306.4 -506.3 -129.5 -25.5
N -0.870 -5.619 -0.427 -0.752 -5.508 -0.147 291.6 705.9 229.9 88.6
C -1.088 -2.202 0.651 -1.055 -2.143 0.788 593.3 916.3 -166.7 25.4
C -0.734 -0.724 0.872 -0.710 -0.818 1.004 139.4 -542.9 -66.1 22.8
N 1.079 3.265 -0.190 1.169 3.277 -0.099 63.0 540.6 79.3 9.7
O 0.398 4.366 0.147 0.426 4.209 0.058 192.2 -586.9 -137.0 54.9
H -2.535 2.402 -1.284 -2.573 2.430 -1.310 -469.1 3.9 47.8 8.3
H -1.300 1.853 -2.197 -1.222 1.768 -2.256 202.8 -357.3 -392.0 34.7
H -1.251 3.685 -1.729 -1.191 3.466 -1.709 -76.9 -383.6 90.5 40.6
H 0.915 1.379 -1.073 0.833 1.568 -1.208 1.3 17.0 -313.3 22.7
H 1.923 1.276 0.958 2.017 1.196 0.992 530.3 3.5 111.4 26.7
H 0.477 1.702 1.769 0.481 1.477 1.815 117.4 -161.5 -221.5 13.3
H 2.668 -0.904 -0.019 2.507 -0.910 -0.045 -185.6 -10.3 106.2 13.6
H 1.781 -3.494 -0.449 1.903 -3.275 -0.437 -4.6 201.7 91.4 22.4
H -1.814 -2.421 1.121 -2.048 -2.499 1.022 -999.5 -305.5 469.5 105.6
H -1.348 -0.070 1.320 -1.441 -0.129 1.401 -263.1 183.9 90.8 10.5

Sum of the work: 826.3 kJ/mol. Energy above the relaxed shape: 893.6 kJ/mol